**Computed reaction thermochemistry (gas phase, 298.15 K, from a machine-learned potential, ±0.8 kcal/mol)**

{"reaction": "CC1CCN(S(C)(=O)=O)C(=O)C1 + CN (methylamine) = CS(=O)(=O)N1CCC(CN)CC1=O + C (methane)", "type": "reverse of the exchange of groups with methane", "heat_of_reaction_kcal_per_mol": -4.5, "delta_g_kcal_per_mol": -1.7}
{"reaction": "CS(=O)(=O)N1CCC(C(N)Cl)CC1=O + Cl (hydrogen chloride) = CS(=O)(=O)N1CCC(CN)CC1=O + ClCl (chlorine)", "type": "reverse of the chlorination of a saturated carbon", "heat_of_reaction_kcal_per_mol": 35.2, "delta_g_kcal_per_mol": 34.9}
{"reaction": "CC1CCN(S(C)(=O)=O)C(=O)C1 + CO (methanol) = CS(=O)(=O)N1CCC(CO)CC1=O + C (methane)", "type": "reverse of the exchange of groups with methane", "heat_of_reaction_kcal_per_mol": -5.4, "delta_g_kcal_per_mol": -3.3}
{"reaction": "CS(=O)(=O)N1CC(Cl)C(CO)CC1=O + Cl (hydrogen chloride) = CS(=O)(=O)N1CCC(CO)CC1=O + ClCl (chlorine)", "type": "reverse of the chlorination of a saturated carbon", "heat_of_reaction_kcal_per_mol": 30.7, "delta_g_kcal_per_mol": 29.7}
{"reaction": "CS(=O)(=O)N1CCC(O)CC1=O + Cl (hydrogen chloride) = CS(=O)(=O)N1CCC(Cl)CC1=O + O (water)", "type": "reverse of the exchange of chlorine for hydroxyl", "heat_of_reaction_kcal_per_mol": -4.3, "delta_g_kcal_per_mol": -4.6}
{"reaction": "CS(=O)(=O)N1CC=CCC1=O + Cl (hydrogen chloride) = CS(=O)(=O)N1CCC(Cl)CC1=O", "type": "reverse of the loss of hydrogen chloride", "heat_of_reaction_kcal_per_mol": -14.9, "delta_g_kcal_per_mol": -3.1}
{"reaction": "CS(=O)(=O)N1CCC(N)C(Cl)C1=O + Cl (hydrogen chloride) = CS(=O)(=O)N1CCC(N)CC1=O + ClCl (chlorine)", "type": "reverse of the chlorination of a saturated carbon", "heat_of_reaction_kcal_per_mol": 26.3, "delta_g_kcal_per_mol": 25.4}
{"reaction": "CS(=O)(=O)N1CC(Cl)C(N)CC1=O + Cl (hydrogen chloride) = CS(=O)(=O)N1CCC(N)CC1=O + ClCl (chlorine)", "type": "reverse of the chlorination of a saturated carbon", "heat_of_reaction_kcal_per_mol": 29.4, "delta_g_kcal_per_mol": 28.7}